## Bond dissociation enthalpy by substituent (calculated, isolated molecules, 298.15 K, from a machine-learned potential, ±1.8 kJ/mol)

substituent: molecule | product | bond dissociation enthalpy (kJ/mol)
- isopropenyl: C=C(C)C(N)CC(=O)OC | C=C(C)[CH]CC(=O)OC + [NH2] | 311.9
- formyl: COC(=O)CC(N)C=O | COC(=O)C[CH]C=O + [NH2] | 328.0
- H: COC(=O)CCN | [CH2]CC(=O)OC + [NH2] | 364.2
- allyl: C=CCC(N)CC(=O)OC | C=CC[CH]CC(=O)OC + [NH2] | 368.8
- hydroxy: COC(=O)CC(N)O | COC(=O)C[CH]O + [NH2] | 370.1
- fluoromethyl: COC(=O)CC(N)CF | COC(=O)C[CH]CF + [NH2] | 370.4
- aminomethyl: COC(=O)CC(N)CN | COC(=O)C[CH]CN + [NH2] | 370.7
- methoxymethyl: COCC(N)CC(=O)OC | COC[CH]CC(=O)OC + [NH2] | 372.3